Geometry (calculated, gas phase, Å, at the energy minimum):

25
C10H11NO3
C 1.3329 -1.4457 -2.4435
H -1.3137 -1.4060 1.7137
H 0.8181 -2.8822 -3.9498
N 1.9700 0.4633 -1.0386
C 1.3983 0.5453 0.0783
C -1.7365 1.2130 3.8427
H 0.2088 2.5767 1.4151
C 0.7283 -1.8101 -3.7876
H -0.7105 -0.5496 -3.7780
H 1.2761 -1.3003 -4.5845
H 2.3786 -1.7527 -2.3818
C -1.8644 -0.0716 3.3225
H 0.7998 -1.9534 -1.6355
H -0.8918 3.1654 3.5547
O 0.1101 0.1743 0.2745
C -0.3507 1.8351 1.9678
O -0.6499 -1.5070 -3.8500
C -0.9823 2.1622 3.1642
O 0.6922 0.8219 -2.8982
H -2.4553 -0.8106 3.8438
C 1.2557 0.0352 -2.1725
H 1.9210 0.8949 0.9625
C -0.4753 0.5435 1.4768
C -1.2306 -0.4152 2.1352
H -2.2286 1.4736 4.7681

Structure: O=C(CCO)/N=C\Oc1ccccc1